# Enthalpies of isomers (computed, gas phase, 298.15 K)

## C6H5BN2O2 (±2 kJ/mol)

| isomer | relative enthalpy (kJ/mol) |
| --- | --- |
| N#Cc1cccnc1B(O)O | 0 |
| N#Cc1ccncc1B(O)O | 19 |
| C#COB(O)c1cccnn1 | 329 |

## C10H12FNO (±1 kJ/mol)

| isomer | relative enthalpy (kJ/mol) |
| --- | --- |
| C#C[C@H](F)O[C@H]1CNC[C@@H]1C#CC | 0 |
| C#C[C@H](F)O[C@@H]1CNC[C@H]1C#CC | 0 |
| C#C[C@H](F)O[C@@H]1CNC[C@@H]1C#CC | 1 |
| C#C[C@H](F)O[C@H]1CNC[C@H]1C#CC | 11 |

## C7H13NO3 (±0.9 kJ/mol)

| isomer | relative enthalpy (kJ/mol) |
| --- | --- |
| COC/C=N/C(=O)CCOC | 0 |
| COC/C=N\C(=O)CCOC | 1 |

## C6H10O2S (±0.8 kJ/mol)

| isomer | relative enthalpy (kJ/mol) |
| --- | --- |
| CC/C(O)=C/C(=O)CS | 0 |
| CC/C(O)=C\C(=O)CS | 39 |

## C13H10N6O4 (±4 kJ/mol)

| isomer | relative enthalpy (kJ/mol) |
| --- | --- |
| CCc1ccc(C(=O)O)c2cnc(OC(=O)c3nnn[nH]3)nc12 | 0 |
| CC(=O)NC(=O)c1cc(CC(=O)c2cnc(C=O)nn2)cnn1 | 164 |
| C=C(Oc1nccc2conc12)C(=O)n1cnc(NC(C)=O)n1 | 193 |

## C5H8BNO6 (±2 kJ/mol)

| isomer | relative enthalpy (kJ/mol) |
| --- | --- |
| O=C(O)CCC(=O)O/N=C/B(O)O | 0 |
| CC(=O)O/C=N\OC(=O)CB(O)O | 20 |
| COC(=O)/C=N/OC(=O)CB(O)O | 54 |

## C16H22N4O2 (±1.3 kJ/mol)

| isomer | relative enthalpy (kJ/mol) |
| --- | --- |
| C#C[C@H]1CNC[C@H]2C[C@H](C#CO)[C@@]23[C@@H]1C[C@H](CN)N3/C=N/O | 0 |
| C#C[C@H]1CNC[C@@H]2C[C@H](C#CO)[C@]23[C@H]1C[C@@H](CN)N3/C=N\O | 39 |
| C#C[C@H]1CNC[C@H]2C[C@@H](C#CO)[C@]23[C@@H]1C[C@@H](CN)N3/C=N/O | 103 |
| C#C[C@H]1CNC[C@H]2C[C@@H](C#CO)[C@]23[C@@H]1C[C@H](CN)N3/C=N\O | 123 |

## C13H12ClF3N2O2S (±1.3 kJ/mol)

| isomer | relative enthalpy (kJ/mol) |
| --- | --- |
| FC(F)(F)O[C@]1(Cl)Cc2n[nH]cc2C[C@@H]1OCc1ccsc1 | 0 |
| FC(F)(F)O[C@]1(Cl)Cc2n[nH]cc2C[C@H]1OCc1ccsc1 | 4 |